Bond lengths and angles, computed (isolated molecules, atoms numbered as in the SMILES, hydrogens last):

CC(C)(CC(F)(F)F)[C@]1(S(N)(=O)=O)C[C@@H](C(F)F)C1:

bond	length (Å)
C1-C2	1.538
C2-C3	1.533
C2-C4	1.545
C4-C5	1.508
C5-F6	1.339
C5-F7	1.342
C5-F8	1.341
C2-C9	1.564
C9-S10	1.799
S10-N11	1.656
S10=O12	1.431
S10=O13	1.429
C9-C14	1.555
C14-C15	1.544
C15-C16	1.497
C16-F17	1.361
C16-F18	1.361
C15-C19	1.544
C19-C9	1.555

angle	value (degrees)
C1-C2-C3	107.4
C1-C2-C4	110.9
C1-C2-C9	108.4
C3-C2-C4	110.6
C3-C2-C9	111.0
C4-C2-C9	108.5
C2-C4-C5	117.6
C4-C5-F6	109.8
C4-C5-F7	112.9
C4-C5-F8	113.6
F6-C5-F7	106.5
F6-C5-F8	106.8
F7-C5-F8	106.8
C2-C9-S10	113.2

CC(C)(CC(F)(F)F)[C@@H]1CCNC[C@@H]1[C@@H](OCCO)c1nn[nH]n1:

bond	length (Å)
C1-C2	1.532
C2-C3	1.532
C2-C4	1.547
C4-C5	1.509
C5-F6	1.340
C5-F7	1.342
C5-F8	1.340
C2-C9	1.559
C9-C10	1.533
C10-C11	1.528
C11-N12	1.457
N12-C13	1.454
C13-C14	1.540
C14-C15	1.537
C15-O16	1.410
O16-C17	1.417
C17-C18	1.514
C18-O19	1.416
C15-C20	1.504
C20:N21	1.355
N21:N22	1.308
N22:N23	1.316
N23:N24	1.325
C14-C9	1.546
N24:C20	1.326

angle	value (degrees)
C1-C2-C3	110.0
C1-C2-C4	107.9
C1-C2-C9	110.5
C3-C2-C4	111.0
C3-C2-C9	112.1
C4-C2-C9	105.1
C2-C4-C5	118.8
C4-C5-F6	112.6
C4-C5-F7	109.9
C4-C5-F8	114.0
F6-C5-F7	106.5
F6-C5-F8	106.8
F7-C5-F8	106.6
C2-C9-C10	113.7

CC(C)(CC(F)(F)F)[C@@H]1CCNC[C@H]1[C@@H](OCCO)c1nn[nH]n1:

bond	length (Å)
C1-C2	1.532
C2-C3	1.530
C2-C4	1.546
C4-C5	1.507
C5-F6	1.340
C5-F7	1.339
C5-F8	1.346
C2-C9	1.565
C9-C10	1.542
C10-C11	1.524
C11-N12	1.458
N12-C13	1.453
C13-C14	1.541
C14-C15	1.537
C15-O16	1.408
O16-C17	1.423
C17-C18	1.516
C18-O19	1.405
C15-C20	1.504
C20:N21	1.354
N21:N22	1.312
N22:N23	1.313
N23:N24	1.323
C14-C9	1.553
N24:C20	1.328

angle	value (degrees)
C1-C2-C3	108.4
C1-C2-C4	108.1
C1-C2-C9	109.9
C3-C2-C4	112.0
C3-C2-C9	113.4
C4-C2-C9	104.9
C2-C4-C5	119.3
C4-C5-F6	112.5
C4-C5-F7	114.4
C4-C5-F8	109.6
F6-C5-F7	106.8
F6-C5-F8	106.4
F7-C5-F8	106.6
C2-C9-C10	116.3